Bond strengths of CC(=O)CCOCCC(=O)O (computed, isolated molecules, 298.15 K, machine-learned potential, ±0.5 kcal/mol)

bond  radicals formed                              bond dissociation enthalpy (kcal/mol)
C-C   [CH3] (methyl radical) + O=[C]CCOCCC(=O)O    85.7
C-C   C[C]=O (acetyl radical) + [CH2]COCCC(=O)O    85.2
C-C   [CH2]C(C)=O + [CH2]OCCC(=O)O                 82.5
C-O   [CH2]CC(C)=O + [O]CCC(=O)O                   87.2
C-O   CC(=O)CC[O] + [CH2]CC(=O)O                   87.2
C-C   [CH2]OCCC(C)=O + [CH2]C(=O)O                 84.2
C-C   [CH2]COCCC(C)=O + O=[C]O                     94.4
C-O   CC(=O)CCOCC[C]=O + [OH] (hydroxyl radical)   110.6
C-H   [CH2]C(=O)CCOCCC(=O)O + [H] (hydrogen atom)  96.3
C-H   CC(=O)[CH]COCCC(=O)O + [H] (hydrogen atom)   93.6
C-H   CC(=O)C[CH]OCCC(=O)O + [H] (hydrogen atom)   95.3
C-H   CC(=O)CCO[CH]CC(=O)O + [H] (hydrogen atom)   96.2
C-H   CC(=O)CCOC[CH]C(=O)O + [H] (hydrogen atom)   96.4
O-H   CC(=O)CCOCCC([O])=O + [H] (hydrogen atom)    110.3